# Computed electron affinities of radicals (isolated molecules, 298.15 K, ±0.5 kcal/mol)

radical,anion,electron affinity (kcal/mol)
C=CC1CC[C](C(C)=O)CC1,C=CC1CC[C-](C(C)=O)CC1,36.4
[CH2]C(=O)C1CCC(C=C)CC1,C=CC1CCC(C([CH2-])=O)CC1,44.8